## Reaction enthalpies from bond strengths, calculated (isolated molecules, 298.15 K, bond dissociation enthalpies in kJ/mol, ±2 kJ/mol)

CC(=O)C1CCN(Cc2ccccc2)C(=O)C1 + O → CC(=O)C1CCN(O)C(=O)C1 + Cc1ccccc1; broken N-C in CC(=O)C1CCN(Cc2ccccc2)C(=O)C1 342.9, O-H in O 496.4; formed N-O in CC(=O)C1CCN(O)C(=O)C1 299.0, C-H in Cc1ccccc1 374.7; ΔH 839.3 - 673.7 = 165.6 kJ/mol

CC(=O)C1CCN(F)C(=O)C1 + [H][H] → CC(=O)C1CCNC(=O)C1 + F; broken N-F in CC(=O)C1CCN(F)C(=O)C1 298.1, H-H in [H][H] 435.4; formed N-H in CC(=O)C1CCNC(=O)C1 450.2, F-H in F 570.3; ΔH 733.5 - 1020.5 = -287.0 kJ/mol